Calculated bond dissociation enthalpies (gas phase, 298.15 K, ±0.5 kcal/mol):

c1ccc2c(c1)NCS2:

bond: radicals formed | bond dissociation enthalpy (kcal/mol)
- C-H: [c]1ccc2c(c1)SCN2 + hydrogen atom, [H] | 113.4
- C-H: [c]1cccc2c1SCN2 + hydrogen atom, [H] | 113.4
- C-H: [c]1cccc2c1NCS2 + hydrogen atom, [H] | 113.3
- C-H: [c]1ccc2c(c1)NCS2 + hydrogen atom, [H] | 113.0
- C-H: [CH]1Nc2ccccc2S1 + hydrogen atom, [H] | 84.8
- N-H: c1ccc2c(c1)[N]CS2 + hydrogen atom, [H] | 77.2

COC(C)(C=O)OC:

- C-H: [CH2]C(C=O)(OC)OC + hydrogen atom, [H] | 102.2
- C-H: [CH2]OC(C)(C=O)OC + hydrogen atom, [H] | 96.6
- C-H: COC(C)([C]=O)OC + hydrogen atom, [H] | 89.5
- C-O: methyl radical, [CH3] + COC(C)([O])C=O | 78.0
- C-C: CO[C](C)OC + formyl radical, [CH]=O | 77.3
- C-O: methoxy radical, C[O] + CO[C](C)C=O | 72.6
- C-C: CO[C](C=O)OC + methyl radical, [CH3] | 72.6

C=C(C)C1C=C1c1ccc(Cl)cc1:

- C-H: C=C(C)C1C=C1c1c[c]c(Cl)cc1 + hydrogen atom, [H] | 114.3
- C-C: C=C(C)C1[C]=C1 + Clc1cc[c]cc1 | 114.3
- C-H: C=C(C)C1C=C1c1[c]cc(Cl)cc1 + hydrogen atom, [H] | 113.7
- C-H: [CH]=C(C)C1C=C1c1ccc(Cl)cc1 + hydrogen atom, [H] | 112.2
- C-H: C=C(C)C1[C]=C1c1ccc(Cl)cc1 + hydrogen atom, [H] | 106.6
- C-C: C=[C]C + Clc1ccc(C2=C[CH]2)cc1 | 99.2
- C-C: C=[C]C1C=C1c1ccc(Cl)cc1 + methyl radical, [CH3] | 99.0
- C-Cl: C=C(C)C1C=C1c1cc[c]cc1 + chlorine atom, [Cl] | 97.0
- C-H: C=C(C)[C]1C=C1c1ccc(Cl)cc1 + hydrogen atom, [H] | 88.3
- C-H: [CH2]C(=C)C1C=C1c1ccc(Cl)cc1 + hydrogen atom, [H] | 87.4

CC(C)CC(C)CCO:

- O-H: CC(C)CC(C)CC[O] + hydrogen atom, [H] | 104.9
- C-H: [CH2]C(C)CC(C)CCO + hydrogen atom, [H] | 102.0
- C-H: [CH2]C(CCO)CC(C)C + hydrogen atom, [H] | 101.4
- C-H: CC(C)[CH]C(C)CCO + hydrogen atom, [H] | 98.9
- C-H: CC(C)CC(C)[CH]CO + hydrogen atom, [H] | 98.9
- C-H: C[C](C)CC(C)CCO + hydrogen atom, [H] | 96.2
- C-H: C[C](CCO)CC(C)C + hydrogen atom, [H] | 95.4
- C-H: CC(C)CC(C)C[CH]O + hydrogen atom, [H] | 94.6
- C-O: [CH2]CC(C)CC(C)C + hydroxyl radical, [OH] | 93.5
- C-C: methyl radical, [CH3] + C[CH]CC(C)CCO | 87.6
- C-C: CC(C)C[CH]CCO + methyl radical, [CH3] | 87.5
- C-C: C[CH]CC(C)C + [CH2]CO | 86.8
- C-C: isopropyl radical, C[CH]C + [CH2]C(C)CCO | 86.7
- C-C: [CH2]C(C)C + C[CH]CCO | 86.6
- C-C: [CH2]C(C)CC(C)C + [CH2]O | 86.0

CC(=O)C(O)C=O:

- O-H: CC(=O)C([O])C=O + hydrogen atom, [H] | 109.1
- C-H: [CH2]C(=O)C(O)C=O + hydrogen atom, [H] | 95.8
- C-H: CC(=O)C(O)[C]=O + hydrogen atom, [H] | 90.8
- C-C: methyl radical, [CH3] + O=[C]C(O)C=O | 87.5
- C-O: CC(=O)[CH]C=O + hydroxyl radical, [OH] | 87.1
- C-H: CC(=O)[C](O)C=O + hydrogen atom, [H] | 75.4
- C-C: CC(=O)[CH]O + formyl radical, [CH]=O | 64.1
- C-C: acetyl radical, C[C]=O + O=C[CH]O | 63.5

C[Si](C)(C)C=NN:

- C-H: [CH2][Si](C)(C)C=NN + hydrogen atom, [H] | 101.4
- C-H: C[Si](C)(C)[C]=NN + hydrogen atom, [H] | 92.8
- C-Si: C[Si](C)C + [CH]=NN | 91.9
- C-Si: methyl radical, [CH3] + C[Si](C)C=NN | 90.4
- N-H: C[Si](C)(C)C=N[NH] + hydrogen atom, [H] | 89.7
- N-N: C[Si](C)(C)C=[N] + amino radical, [NH2] | 57.1

COCC(F)F:

- C-F: COC[CH]F + fluorine atom, [F] | 120.5
- C-H: COC[C](F)F + hydrogen atom, [H] | 102.1
- C-H: [CH2]OCC(F)F + hydrogen atom, [H] | 97.0
- C-H: CO[CH]C(F)F + hydrogen atom, [H] | 95.4
- C-C: [CH2]OC + F[CH]F | 90.4
- C-O: methoxy radical, C[O] + [CH2]C(F)F | 85.6
- C-O: methyl radical, [CH3] + [O]CC(F)F | 84.4